Calculated interaction energies (gas phase, molecules kept rigid in the shapes that they have in contact, zero with the same shapes far apart, from a machine-learned potential, ±0.4 kJ/mol)

**CS/C=C/CCl and c1cc[nH]c1 (pyrrole), Cl···H**

{"distance_angstrom": 2.17, "energy_kj_per_mol": -19.7}
{"distance_angstrom": 2.37, "energy_kj_per_mol": -26.6}
{"distance_angstrom": 2.57, "energy_kj_per_mol": -28.2}
{"distance_angstrom": 2.77, "energy_kj_per_mol": -27.3}
{"distance_angstrom": 2.97, "energy_kj_per_mol": -25.1}
{"distance_angstrom": 3.27, "energy_kj_per_mol": -21.2}
{"distance_angstrom": 3.57, "energy_kj_per_mol": -17.4}
{"distance_angstrom": 4.07, "energy_kj_per_mol": -12.2}
{"distance_angstrom": 4.57, "energy_kj_per_mol": -8.2}
{"distance_angstrom": 5.57, "energy_kj_per_mol": -3.4}
{"distance_angstrom": 6.57, "energy_kj_per_mol": -1.3}
{"distance_angstrom": 8.57, "energy_kj_per_mol": -0.2}

**NC=O (formamide) and C1=CCC=C1 (cyclopentadiene), H···C**

{"distance_angstrom": 2.13, "energy_kj_per_mol": -12.1}
{"distance_angstrom": 2.33, "energy_kj_per_mol": -20.8}
{"distance_angstrom": 2.53, "energy_kj_per_mol": -22.8}
{"distance_angstrom": 2.73, "energy_kj_per_mol": -21.6}
{"distance_angstrom": 2.93, "energy_kj_per_mol": -19.1}
{"distance_angstrom": 3.23, "energy_kj_per_mol": -14.9}
{"distance_angstrom": 3.53, "energy_kj_per_mol": -11.2}
{"distance_angstrom": 4.03, "energy_kj_per_mol": -6.9}
{"distance_angstrom": 4.53, "energy_kj_per_mol": -4.3}
{"distance_angstrom": 5.53, "energy_kj_per_mol": -1.8}
{"distance_angstrom": 6.53, "energy_kj_per_mol": -0.9}
{"distance_angstrom": 8.53, "energy_kj_per_mol": -0.3}

**c1ccccc1 (benzene) and NC(N)=O (urea), C···N**

{"distance_angstrom": 3.16, "energy_kj_per_mol": -10.7}
{"distance_angstrom": 3.36, "energy_kj_per_mol": -18.8}
{"distance_angstrom": 3.56, "energy_kj_per_mol": -20.7}
{"distance_angstrom": 3.76, "energy_kj_per_mol": -19.6}
{"distance_angstrom": 3.96, "energy_kj_per_mol": -17.4}
{"distance_angstrom": 4.26, "energy_kj_per_mol": -13.8}
{"distance_angstrom": 4.56, "energy_kj_per_mol": -10.7}
{"distance_angstrom": 5.06, "energy_kj_per_mol": -7.0}
{"distance_angstrom": 5.56, "energy_kj_per_mol": -4.7}
{"distance_angstrom": 6.56, "energy_kj_per_mol": -2.2}
{"distance_angstrom": 7.56, "energy_kj_per_mol": -1.2}
{"distance_angstrom": 9.56, "energy_kj_per_mol": -0.5}

**OCP and N#Cc1ccccc1 (benzonitrile), H···N**

{"distance_angstrom": 1.79, "energy_kj_per_mol": -13.2}
{"distance_angstrom": 1.99, "energy_kj_per_mol": -23.1}
{"distance_angstrom": 2.19, "energy_kj_per_mol": -25.4}
{"distance_angstrom": 2.39, "energy_kj_per_mol": -24.2}
{"distance_angstrom": 2.59, "energy_kj_per_mol": -21.6}
{"distance_angstrom": 2.89, "energy_kj_per_mol": -17.3}
{"distance_angstrom": 3.19, "energy_kj_per_mol": -13.4}
{"distance_angstrom": 3.69, "energy_kj_per_mol": -8.7}
{"distance_angstrom": 4.19, "energy_kj_per_mol": -5.7}
{"distance_angstrom": 5.19, "energy_kj_per_mol": -2.7}
{"distance_angstrom": 6.19, "energy_kj_per_mol": -1.5}
{"distance_angstrom": 8.19, "energy_kj_per_mol": -0.6}

**[C-]#N (cyanide) and OCCO (ethylene glycol), C···H**

{"distance_angstrom": 1.38, "energy_kj_per_mol": -65.2}
{"distance_angstrom": 1.58, "energy_kj_per_mol": -97.7}
{"distance_angstrom": 1.78, "energy_kj_per_mol": -105.1}
{"distance_angstrom": 1.98, "energy_kj_per_mol": -100.9}
{"distance_angstrom": 2.18, "energy_kj_per_mol": -92.2}
{"distance_angstrom": 2.48, "energy_kj_per_mol": -77.3}
{"distance_angstrom": 2.78, "energy_kj_per_mol": -63.7}
{"distance_angstrom": 3.28, "energy_kj_per_mol": -46.2}
{"distance_angstrom": 3.78, "energy_kj_per_mol": -34.5}
{"distance_angstrom": 4.78, "energy_kj_per_mol": -21.0}
{"distance_angstrom": 5.78, "energy_kj_per_mol": -14.0}
{"distance_angstrom": 7.78, "energy_kj_per_mol": -7.8}

**[SiH3]C1CCC1 and c1cc[nH]c1 (pyrrole), Si···N**

{"distance_angstrom": 3.52, "energy_kj_per_mol": -9.1}
{"distance_angstrom": 3.72, "energy_kj_per_mol": -15.6}
{"distance_angstrom": 3.92, "energy_kj_per_mol": -17.1}
{"distance_angstrom": 4.12, "energy_kj_per_mol": -16.2}
{"distance_angstrom": 4.32, "energy_kj_per_mol": -14.4}
{"distance_angstrom": 4.62, "energy_kj_per_mol": -11.4}
{"distance_angstrom": 4.92, "energy_kj_per_mol": -8.7}
{"distance_angstrom": 5.42, "energy_kj_per_mol": -5.4}
{"distance_angstrom": 5.92, "energy_kj_per_mol": -3.4}
{"distance_angstrom": 6.92, "energy_kj_per_mol": -1.5}
{"distance_angstrom": 7.92, "energy_kj_per_mol": -0.7}
{"distance_angstrom": 9.92, "energy_kj_per_mol": -0.2}